**Isomers of C6H9BrO, calculated (gas phase, 298.15 K, machine-learned potential, ±0.008 eV)**

{"isomer": "CO/C=C/[C@H]1C[C@@H]1Br", "relative_enthalpy_ev": 0.000}
{"isomer": "CO/C=C/[C@H]1C[C@H]1Br", "relative_enthalpy_ev": 0.007}
{"isomer": "CO/C=C\\[C@H]1C[C@@H]1Br", "relative_enthalpy_ev": 0.046}
{"isomer": "CO/C=C\\[C@H]1C[C@H]1Br", "relative_enthalpy_ev": 0.083}